Calculated vibrations (isolated molecules, harmonic)

OCC[C@]12CCCC[C@H]3CCOC[C@@]31CC2, C14H24O2:

Frequencies (harmonic, cm-1): 94, 111, 129, 151, 165, 216, 220, 235, 256, 279, 297, 324, 351, 354, 391, 422, 431, 457, 494, 508, 525, 542, 612, 623, 660, 673, 747, 814, 820, 842, 853, 864, 887, 901, 926, 930, 951, 961, 967, 1006, 1015, 1025, 1034, 1054, 1075, 1092, 1111, 1116, 1125, 1139, 1142, 1168, 1194, 1203, 1206, 1225, 1229, 1242, 1256, 1264, 1274, 1278, 1286, 1290, 1304, 1312, 1337, 1344, 1376, 1378, 1382, 1388, 1393, 1399, 1400, 1406, 1413, 1418, 1475, 1483, 1484, 1486, 1494, 1497, 1499, 1505, 1521, 1522, 1533, 1536, 3000, 3006, 3007, 3013, 3016, 3018, 3020, 3025, 3036, 3040, 3046, 3055, 3056, 3058, 3063, 3066, 3077, 3080, 3088, 3098, 3099, 3110, 3146, 3652
Zero-point energy: 230.4 kcal/mol
Entropy at 298.15 K (vibrations below 60 cm^-1 counted as 60): 478.2 J/(mol K)
Rotational constants (GHz): 0.652, 0.577, 0.460

OCC[C@]12CCCC[C@@H]3CCOC[C@@]31CC2, C14H24O2:

Frequencies (harmonic, cm-1): 68, 88, 124, 136, 163, 193, 198, 224, 254, 276, 287, 300, 339, 348, 360, 394, 417, 422, 444, 459, 495, 534, 560, 594, 650, 742, 751, 818, 830, 855, 858, 871, 894, 915, 926, 934, 950, 961, 984, 992, 1004, 1017, 1042, 1049, 1064, 1084, 1102, 1112, 1122, 1126, 1130, 1148, 1175, 1203, 1210, 1219, 1228, 1245, 1251, 1260, 1273, 1286, 1288, 1300, 1308, 1329, 1337, 1347, 1367, 1376, 1378, 1385, 1391, 1392, 1398, 1407, 1412, 1425, 1428, 1474, 1479, 1484, 1491, 1492, 1497, 1499, 1506, 1510, 1513, 1527, 2979, 2985, 3011, 3014, 3017, 3022, 3026, 3030, 3033, 3036, 3038, 3052, 3058, 3060, 3064, 3078, 3078, 3084, 3096, 3100, 3102, 3105, 3121, 3844
Zero-point energy: 229.8 kcal/mol
Entropy at 298.15 K (vibrations below 60 cm^-1 counted as 60): 492.1 J/(mol K)
Rotational constants (GHz): 0.813, 0.443, 0.355

CC(C)(C)c1cnnc(C(F)F)n1, C8H11F2N3:

Frequencies (harmonic, cm-1): 27, 42, 112, 124, 124, 217, 230, 269, 274, 300, 317, 323, 341, 371, 374, 475, 504, 548, 579, 689, 709, 758, 836, 840, 946, 954, 961, 969, 972, 1010, 1051, 1051, 1088, 1116, 1155, 1193, 1226, 1245, 1260, 1335, 1348, 1390, 1403, 1410, 1435, 1448, 1459, 1485, 1489, 1491, 1508, 1513, 1525, 1577, 1602, 3034, 3036, 3046, 3113, 3116, 3117, 3118, 3125, 3135, 3137, 3199
Zero-point energy: 118.9 kcal/mol
Entropy at 298.15 K (vibrations below 60 cm^-1 counted as 60): 462.5 J/(mol K)
Rotational constants (GHz): 1.321, 0.526, 0.442